## Heats of reaction, computed (isolated molecules, 298.15 K, ±3 kJ/mol)

reaction	type	reaction enthalpy (kJ/mol)
C=Cc1nc(C=O)c[nH]1 + hydrogen bromide (Br) → CC(Br)c1nc(C=O)c[nH]1	addition of hydrogen bromide to the C=C bond	-68
C=Cc1nc(CN)c[nH]1 + methane (C) → ethylene (C=C) + Cc1nc(CN)c[nH]1	exchange of groups with methane	29
C=Cc1nc(CO)c[nH]1 + hydrogen ([H][H]) → CCc1nc(CO)c[nH]1	hydrogenation of the C=C bond	-118
C=Cc1nc(Cc2ccccc2)c[nH]1 + nitric acid (O[N+](=O)[O-]) → C=Cc1nc(Cc2ccccc2[N+](=O)[O-])c[nH]1 + water (O)	nitration of the aromatic ring with nitric acid	-123